# Conformers of FC(F)(F)NNc1nnn(CN[C@H]2CCCCCCS2)n1, computed (gas phase, atoms numbered as in the SMILES, hydrogens last, from a machine-learned potential, ±0.4 kJ/mol)

conformer: shape | energy above the lowest (kJ/mol)
1: F1-C2-N5-N6 67°; C2-N5-N6-C7 -92°; N5-N6-C7-N8 -38°; N9-N10-C11-N12 113°; N10-C11-N12-C13 -60° | 0.0
2: F1-C2-N5-N6 -53°; C2-N5-N6-C7 -92°; N5-N6-C7-N8 151°; N9-N10-C11-N12 -107°; N10-C11-N12-C13 49° | 2.4
3: F1-C2-N5-N6 66°; C2-N5-N6-C7 -140°; N5-N6-C7-N8 27°; N9-N10-C11-N12 111°; N10-C11-N12-C13 -63° | 4.3
4: F1-C2-N5-N6 -52°; C2-N5-N6-C7 -93°; N5-N6-C7-N8 155°; N9-N10-C11-N12 -106°; N10-C11-N12-C13 173° | 9.3
5: F1-C2-N5-N6 -65°; C2-N5-N6-C7 -69°; N5-N6-C7-N8 -35°; N9-N10-C11-N12 -105°; N10-C11-N12-C13 53° | 10.6